Proton affinities (computed, isolated molecules, 298.15 K, ±0.6 kcal/mol)

NCCCC(C=O)CC=O

ion formed	atom	proton affinity (kcal/mol)
[NH3+]CCCC(C=O)CC=O	N	232.6

NC1CCCC(Cc2ccccc2)N1

ion formed	atom	proton affinity (kcal/mol)
NC1CCCC(Cc2ccccc2)[NH2+]1	N	234.9
[NH3+]C1CCCC(Cc2ccccc2)N1	N	225.3

C=Cc1cc(O)cc(C(=O)OC)c1

ion formed	atom	proton affinity (kcal/mol)
C=Cc1cc(O)cc(C(=[OH+])OC)c1	O	203.6
C=Cc1cc(O)cc(C(=O)[OH+]C)c1	O	181.8
C=Cc1cc([OH2+])cc(C(=O)OC)c1	O	177.8

O=C1CCC(c2ccccc2)CC1

ion formed	atom	proton affinity (kcal/mol)
[OH+]=C1CCC(c2ccccc2)CC1	O	201.3

COC(=O)CC(=C=O)P(C)C

ion formed	atom	proton affinity (kcal/mol)
COC(=O)CC(=C=O)[PH+](C)C	P	229.9
COC(=[OH+])CC(=C=O)P(C)C	O	208.9

CC(=O)OC1CCCC1C(C)(C)C

ion formed	atom	proton affinity (kcal/mol)
CC(=[OH+])OC1CCCC1C(C)(C)C	O	204.0
CC(=O)[OH+]C1CCCC1C(C)(C)C	O	187.8

CC(=O)Oc1ccccc1Cl

ion formed	atom	proton affinity (kcal/mol)
CC(=[OH+])Oc1ccccc1Cl	O	197.7